**Conformers, calculated (isolated molecules, atoms numbered as in the SMILES, hydrogens last, ±0.4 kJ/mol)**

**CC#CCC(=O)O[C@H](C)COC(F)(F)F**

| conformer | shape | relative energy (kJ/mol) |
| --- | --- | --- |
| 1 | C3-C4-C5-O6 -127°; C4-C5-O7-C8 -173°; C5-O7-C8-C9 -95°; O7-C8-C10-O11 -68°; C8-C10-O11-C12 157° | 0.00 |
| 2 | C3-C4-C5-O6 -2°; C4-C5-O7-C8 180°; C5-O7-C8-C9 -159°; O7-C8-C10-O11 65°; C8-C10-O11-C12 -178° | 0.50 |
| 3 | C3-C4-C5-O6 3°; C4-C5-O7-C8 -178°; C5-O7-C8-C9 -84°; O7-C8-C10-O11 -68°; C8-C10-O11-C12 178° | 0.81 |
| 4 | C3-C4-C5-O6 -100°; C4-C5-O7-C8 -176°; C5-O7-C8-C9 -156°; O7-C8-C10-O11 -178°; C8-C10-O11-C12 -179° | 1.92 |
| 5 | C3-C4-C5-O6 -128°; C4-C5-O7-C8 180°; C5-O7-C8-C9 -84°; O7-C8-C10-O11 69°; C8-C10-O11-C12 -177° | 2.17 |

**CC#CC[C@H](C)OC(=O)CC(N)=O**

| conformer | shape | relative energy (kJ/mol) |
| --- | --- | --- |
| 1 | C3-C4-C5-C6 -65°; C4-C5-O7-C8 -81°; C5-O7-C8-O9 -1°; O7-C8-C10-C11 145°; C8-C10-C11-N12 34°; hydrogen bond N12-H···O9 2.00 Å | 0.00 |
| 2 | C3-C4-C5-C6 61°; C4-C5-O7-C8 -75°; C5-O7-C8-O9 -4°; O7-C8-C10-C11 157°; C8-C10-C11-N12 24°; hydrogen bond N12-H···O9 1.97 Å | 0.90 |
| 3 | C3-C4-C5-C6 60°; C4-C5-O7-C8 -77°; C5-O7-C8-O9 0°; O7-C8-C10-C11 -141°; C8-C10-C11-N12 -37°; hydrogen bond N12-H···O9 2.02 Å | 0.93 |
| 4 | C3-C4-C5-C6 58°; C4-C5-O7-C8 -78°; C5-O7-C8-O9 0°; O7-C8-C10-C11 -152°; C8-C10-C11-N12 -29°; hydrogen bond N12-H···O9 1.98 Å | 1.03 |
| 5 | C3-C4-C5-C6 -176°; C4-C5-O7-C8 -154°; C5-O7-C8-O9 0°; O7-C8-C10-C11 -148°; C8-C10-C11-N12 -29°; hydrogen bond N12-H···O9 1.98 Å | 1.43 |

**CC(=O)CC(=O)O[C@H](C)CC(F)F**

| conformer | shape | relative energy (kJ/mol) |
| --- | --- | --- |
| 1 | C1-C2-C4-C5 86°; C2-C4-C5-O6 -90°; C4-C5-O7-C8 -170°; C5-O7-C8-C9 -89°; O7-C8-C10-C11 -59° | 0.00 |
| 2 | C1-C2-C4-C5 178°; C2-C4-C5-O6 -100°; C4-C5-O7-C8 -176°; C5-O7-C8-C9 -156°; O7-C8-C10-C11 55° | 0.85 |
| 3 | C1-C2-C4-C5 173°; C2-C4-C5-O6 102°; C4-C5-O7-C8 175°; C5-O7-C8-C9 -142°; O7-C8-C10-C11 -62° | 3.62 |
| 4 | C1-C2-C4-C5 -98°; C2-C4-C5-O6 -161°; C4-C5-O7-C8 -176°; C5-O7-C8-C9 -87°; O7-C8-C10-C11 -62° | 4.05 |

**CC(=O)CC(=O)O[C@H](C)CC1CCC1**

| conformer | shape | relative energy (kJ/mol) |
| --- | --- | --- |
| 1 | C1-C2-C4-C5 -101°; C2-C4-C5-O6 -140°; C4-C5-O7-C8 -175°; C5-O7-C8-C9 -88°; O7-C8-C10-C11 -58° | 0.00 |
| 2 | C1-C2-C4-C5 -178°; C2-C4-C5-O6 -96°; C4-C5-O7-C8 -173°; C5-O7-C8-C9 -157°; O7-C8-C10-C11 -168° | 1.16 |
| 3 | C1-C2-C4-C5 40°; C2-C4-C5-O6 -107°; C4-C5-O7-C8 -177°; C5-O7-C8-C9 -156°; O7-C8-C10-C11 -175° | 1.22 |
| 4 | C1-C2-C4-C5 -71°; C2-C4-C5-O6 6°; C4-C5-O7-C8 -179°; C5-O7-C8-C9 -155°; O7-C8-C10-C11 -174° | 1.64 |
| 5 | C1-C2-C4-C5 74°; C2-C4-C5-O6 -70°; C4-C5-O7-C8 -179°; C5-O7-C8-C9 -83°; O7-C8-C10-C11 -176° | 2.32 |